Isomers, calculated (isolated molecules, 298.15 K)

**C4H2F3NO3 (±0.5 kcal/mol)**

| isomer | enthalpy above the lowest of these (kcal/mol) |
| --- | --- |
| Oc1nc(OC(F)(F)F)co1 | 0.0 |
| Oc1cc(OC(F)(F)F)on1 | 25.3 |

**C6H6N2O (±0.4 kcal/mol)**

| isomer | enthalpy above the lowest of these (kcal/mol) |
| --- | --- |
| O=CNc1cccnc1 | 0.0 |
| Cc1ncc(C=O)cn1 | 8.1 |
| C=C/C=C(\C#N)C(N)=O | 13.6 |
| N#CC[C@H](C#N)CC=O | 20.3 |
| C#Cc1cc(CN)on1 | 77.5 |

**C7H14FN (±0.19 kcal/mol)**

| isomer | enthalpy above the lowest of these (kcal/mol) |
| --- | --- |
| CC(C)(C)[C@H]1N[C@@H]1CF | 0.0 |
| CC(C)(C)[C@H]1N[C@H]1CF | 2.9 |

**C12H22N2O (±0.7 kcal/mol)**

| isomer | enthalpy above the lowest of these (kcal/mol) |
| --- | --- |
| O=C(NC1CCCCC1)NC1CCCC1 | 0.0 |
| NC(=O)[C@H]1CCC[C@@H]2NCCCC[C@@H]2C1 | 13.2 |
| O=C(C[C@H]1CCCCN1)[C@@H]1CCCCN1 | 28.5 |
| O=C(C1CCCCC1)[C@H]1CCNCNC1 | 31.2 |
| C1COC[C@H]2[C@@H](C1)CC[C@H]1NCNC[C@H]21 | 35.1 |
| CC(=O)N[C@H]1CCC[C@H]2CC[C@@H]2CN1C | 37.0 |
| OCC[C@H]1NC[C@@H]2C[C@H]3CCCC[C@]32N1 | 40.9 |
| C1COCC[C@]23CCNC[C@H]2NC[C@@H]3C1 | 47.1 |

**C6H12O4 (±0.2 kcal/mol)**

| isomer | enthalpy above the lowest of these (kcal/mol) |
| --- | --- |
| CC(=O)[C@H](O)[C@@H](O)CCO | 0.0 |
| CC(=O)[C@H](O)[C@H](O)CCO | 0.2 |

**C14H21N (±0.2 kcal/mol)**

| isomer | enthalpy above the lowest of these (kcal/mol) |
| --- | --- |
| CC[C@H]1CCC[C@@H](Cc2ccccc2)N1 | 0.0 |
| CC[C@H]1CCC[C@H](Cc2ccccc2)N1 | 6.4 |

**C18H31BrN2O2S (±0.3 kcal/mol)**

| isomer | enthalpy above the lowest of these (kcal/mol) |
| --- | --- |
| C#C[C@H]1N[C@H]2CC[C@](Br)(C(C)(C)C)CC[C@@]2(S(C)(=O)=O)C[C@@H]1CN | 0.0 |
| C#C[C@H]1N[C@H]2CC[C@](Br)(C(C)(C)C)CC[C@@]2(S(C)(=O)=O)C[C@H]1CN | 0.8 |
| C#C[C@H]1N[C@H]2CC[C@@](Br)(C(C)(C)C)CC[C@]2(S(C)(=O)=O)C[C@H]1CN | 5.7 |
| C#C[C@H]1N[C@H]2CC[C@](Br)(C(C)(C)C)CC[C@]2(S(C)(=O)=O)C[C@H]1CN | 7.9 |

**C9H12O3 (±0.2 kcal/mol)**

| isomer | enthalpy above the lowest of these (kcal/mol) |
| --- | --- |
| C=CC/C=C/C(=O)CC(=O)OC | 0.0 |
| C=CC/C=C\C(=O)CC(=O)OC | 3.1 |